Calculated enthalpies of homolysis (isolated molecules, 298.15 K, ±2 kJ/mol):

COc1ccc(OC(C)=O)cn1:

| bond | radicals formed | enthalpy of homolysis (kJ/mol) |
| --- | --- | --- |
| C-O | [CH3] (methyl radical) + CC(=O)Oc1ccc([O])nc1 | 299.6 |
| C-O | C[O] (methoxy radical) + CC(=O)Oc1cc[c]nc1 | 437.6 |
| C-O | COc1cc[c]cn1 + CC([O])=O | 419.6 |
| C-O | COc1ccc([O])cn1 + C[C]=O (acetyl radical) | 305.7 |
| C-C | COc1ccc(O[C]=O)cn1 + [CH3] (methyl radical) | 394.9 |
| C-H | [CH2]Oc1ccc(OC(C)=O)cn1 + [H] (hydrogen atom) | 411.8 |
| C-H | COc1[c]cc(OC(C)=O)cn1 + [H] (hydrogen atom) | 479.4 |
| C-H | COc1c[c]c(OC(C)=O)cn1 + [H] (hydrogen atom) | 476.0 |
| C-H | [CH2]C(=O)Oc1ccc(OC)nc1 + [H] (hydrogen atom) | 412.0 |
| C-H | COc1ccc(OC(C)=O)[c]n1 + [H] (hydrogen atom) | 456.0 |

COc1ccc(OC)nc1:

| bond | radicals formed | enthalpy of homolysis (kJ/mol) |
| --- | --- | --- |
| C-O | [CH3] (methyl radical) + COc1ccc([O])cn1 | 256.3 |
| C-O | C[O] (methoxy radical) + COc1cc[c]cn1 | 424.3 |
| C-O | COc1cc[c]nc1 + C[O] (methoxy radical) | 434.1 |
| C-O | COc1ccc([O])nc1 + [CH3] (methyl radical) | 283.8 |
| C-H | [CH2]Oc1ccc(OC)nc1 + [H] (hydrogen atom) | 408.6 |
| C-H | COc1[c]cc(OC)nc1 + [H] (hydrogen atom) | 472.6 |
| C-H | COc1c[c]c(OC)nc1 + [H] (hydrogen atom) | 478.0 |
| C-H | [CH2]Oc1ccc(OC)cn1 + [H] (hydrogen atom) | 410.5 |
| C-H | COc1[c]nc(OC)cc1 + [H] (hydrogen atom) | 447.4 |

COc1ccc(S(C)(=O)=O)cn1:

| bond | radicals formed | enthalpy of homolysis (kJ/mol) |
| --- | --- | --- |
| C-O | [CH3] (methyl radical) + CS(=O)(=O)c1ccc([O])nc1 | 323.7 |
| C-O | C[O] (methoxy radical) + CS(=O)(=O)c1cc[c]nc1 | 445.0 |
| C-S | COc1cc[c]cn1 + C[S](=O)=O | 353.9 |
| C-S | COc1ccc([S](=O)=O)cn1 + [CH3] (methyl radical) | 301.4 |
| C-H | [CH2]Oc1ccc(S(C)(=O)=O)cn1 + [H] (hydrogen atom) | 414.4 |
| C-H | COc1[c]cc(S(C)(=O)=O)cn1 + [H] (hydrogen atom) | 482.1 |
| C-H | COc1c[c]c(S(C)(=O)=O)cn1 + [H] (hydrogen atom) | 477.6 |
| C-H | [CH2]S(=O)(=O)c1ccc(OC)nc1 + [H] (hydrogen atom) | 435.9 |
| C-H | COc1ccc(S(C)(=O)=O)[c]n1 + [H] (hydrogen atom) | 457.4 |

COc1ccc(SC)cn1:

| bond | radicals formed | enthalpy of homolysis (kJ/mol) |
| --- | --- | --- |
| C-O | [CH3] (methyl radical) + CSc1ccc([O])nc1 | 286.5 |
| C-O | C[O] (methoxy radical) + CSc1cc[c]nc1 | 437.5 |
| C-S | COc1cc[c]cn1 + C[S] | 365.5 |
| C-S | COc1ccc([S])cn1 + [CH3] (methyl radical) | 271.6 |
| C-H | [CH2]Oc1ccc(SC)cn1 + [H] (hydrogen atom) | 412.3 |
| C-H | COc1[c]cc(SC)cn1 + [H] (hydrogen atom) | 478.0 |
| C-H | COc1c[c]c(SC)cn1 + [H] (hydrogen atom) | 471.9 |
| C-H | [CH2]Sc1ccc(OC)nc1 + [H] (hydrogen atom) | 393.0 |
| C-H | COc1ccc(SC)[c]n1 + [H] (hydrogen atom) | 450.0 |

COc1ccc([N+](=O)[O-])cn1:

| bond | radicals formed | enthalpy of homolysis (kJ/mol) |
| --- | --- | --- |
| C-O | [CH3] (methyl radical) + [O]c1ccc([N+](=O)[O-])cn1 | 324.0 |
| C-O | C[O] (methoxy radical) + O=[N+]([O-])c1cc[c]nc1 | 447.1 |
| C-H | [CH2]Oc1ccc([N+](=O)[O-])cn1 + [H] (hydrogen atom) | 414.7 |
| C-H | COc1[c]cc([N+](=O)[O-])cn1 + [H] (hydrogen atom) | 482.8 |
| C-H | COc1c[c]c([N+](=O)[O-])cn1 + [H] (hydrogen atom) | 483.3 |
| C-H | COc1ccc([N+](=O)[O-])[c]n1 + [H] (hydrogen atom) | 460.2 |
| C-N | COc1cc[c]cn1 + O=[N+][O-] | 311.9 |

COc1ccc([N+](=O)[O-])nc1:

| bond | radicals formed | enthalpy of homolysis (kJ/mol) |
| --- | --- | --- |
| C-O | [CH3] (methyl radical) + [O]c1ccc([N+](=O)[O-])nc1 | 289.6 |
| C-O | C[O] (methoxy radical) + O=[N+]([O-])c1cc[c]cn1 | 433.3 |
| C-H | [CH2]Oc1ccc([N+](=O)[O-])nc1 + [H] (hydrogen atom) | 413.0 |
| C-H | COc1[c]cc([N+](=O)[O-])nc1 + [H] (hydrogen atom) | 473.3 |
| C-H | COc1c[c]c([N+](=O)[O-])nc1 + [H] (hydrogen atom) | 479.7 |
| C-H | COc1[c]nc([N+](=O)[O-])cc1 + [H] (hydrogen atom) | 447.9 |
| C-N | COc1cc[c]nc1 + O=[N+][O-] | 284.5 |

CS(=O)(=O)c1ccc(-c2ccccc2)cn1:

| bond | radicals formed | enthalpy of homolysis (kJ/mol) |
| --- | --- | --- |
| C-S | [CH3] (methyl radical) + O=[S](=O)c1ccc(-c2ccccc2)cn1 | 305.3 |
| C-S | C[S](=O)=O + [c]1ccc(-c2ccccc2)cn1 | 323.1 |
| C-C | CS(=O)(=O)c1cc[c]cn1 + [c]1ccccc1 (phenyl radical) | 499.6 |
| C-H | [CH2]S(=O)(=O)c1ccc(-c2ccccc2)cn1 + [H] (hydrogen atom) | 438.0 |
| C-H | CS(=O)(=O)c1[c]cc(-c2ccccc2)cn1 + [H] (hydrogen atom) | 484.0 |
| C-H | CS(=O)(=O)c1c[c]c(-c2ccccc2)cn1 + [H] (hydrogen atom) | 470.7 |
| C-H | CS(=O)(=O)c1ccc(-c2[c]cccc2)cn1 + [H] (hydrogen atom) | 471.7 |
| C-H | CS(=O)(=O)c1ccc(-c2c[c]ccc2)cn1 + [H] (hydrogen atom) | 472.5 |
| C-H | CS(=O)(=O)c1ccc(-c2cc[c]cc2)cn1 + [H] (hydrogen atom) | 473.6 |
| C-H | CS(=O)(=O)c1ccc(-c2ccccc2)[c]n1 + [H] (hydrogen atom) | 451.7 |

CS(=O)(=O)c1ccc(Br)nc1:

| bond | radicals formed | enthalpy of homolysis (kJ/mol) |
| --- | --- | --- |
| C-S | [CH3] (methyl radical) + O=[S](=O)c1ccc(Br)nc1 | 303.3 |
| C-S | C[S](=O)=O + Brc1cc[c]cn1 | 343.2 |
| C-Br | CS(=O)(=O)c1cc[c]nc1 + [Br] (bromine atom) | 323.6 |
| C-H | [CH2]S(=O)(=O)c1ccc(Br)nc1 + [H] (hydrogen atom) | 436.6 |
| C-H | CS(=O)(=O)c1[c]cc(Br)nc1 + [H] (hydrogen atom) | 477.8 |
| C-H | CS(=O)(=O)c1c[c]c(Br)nc1 + [H] (hydrogen atom) | 480.4 |
| C-H | CS(=O)(=O)c1[c]nc(Br)cc1 + [H] (hydrogen atom) | 457.8 |